Geometry and vibrations, calculated (isolated molecules, Å, at the energy minimum)

CC#C[SiH2]OCN, C4H9NOSi

16
CC#C[SiH2]OCN C4H9NOSi
C -0.10 -3.40 -0.89
C 0.43 -2.05 -0.69
C 0.87 -0.93 -0.53
Si 1.53 0.74 -0.26
O 0.32 1.82 -0.06
C -0.68 1.68 0.96
N -1.64 2.73 0.93
H -0.88 -3.61 -0.16
H -0.53 -3.50 -1.88
H 0.69 -4.14 -0.77
H 2.28 1.19 -1.44
H 2.39 0.70 0.93
H -1.18 0.72 0.83
H -0.18 1.69 1.94
H -1.19 3.62 1.05
H -2.12 2.74 0.04

Frequencies (harmonic, cm-1): 2, 25, 52, 100, 139, 166, 288, 355, 366, 388, 444, 528, 668, 754, 789, 883, 939, 942, 978, 1053, 1054, 1055, 1065, 1175, 1268, 1403, 1416, 1429, 1488, 1489, 1530, 1678, 2234, 2245, 2296, 3039, 3051, 3090, 3127, 3128, 3524, 3610
Zero-point energy: 330.5 kJ/mol
Entropy at 298.15 K (vibrations below 60 cm^-1 counted as 60): 415.6 J/(mol K)
Rotational constants (GHz): 3.649, 0.956, 0.785

CC(=O)CCO[SiH2]C(F)(F)F, C5H9F3O2Si

20
CC(=O)CCO[SiH2]C(F)(F)F C5H9F3O2Si
C -0.12 1.35 -3.18
C 0.32 0.92 -1.81
O 0.63 1.72 -0.95
C 0.37 -0.57 -1.55
C 0.55 -0.91 -0.09
O -0.63 -0.52 0.61
Si -0.61 0.33 1.99
C -0.35 -0.89 3.45
F 0.78 -1.61 3.29
F -0.22 -0.24 4.63
F -1.35 -1.77 3.60
H 0.06 2.41 -3.31
H -1.19 1.15 -3.28
H 0.39 0.78 -3.95
H 1.19 -0.99 -2.14
H -0.55 -1.03 -1.93
H 0.70 -1.98 0.05
H 1.42 -0.37 0.31
H 0.52 1.27 2.07
H -1.92 0.96 2.19

Frequencies (harmonic, cm-1): 14, 32, 38, 51, 77, 117, 155, 200, 218, 246, 288, 348, 417, 449, 473, 500, 529, 605, 644, 731, 738, 764, 780, 870, 898, 949, 956, 999, 1034, 1106, 1117, 1130, 1159, 1202, 1244, 1259, 1308, 1388, 1410, 1433, 1447, 1474, 1486, 1511, 1775, 2295, 2316, 3037, 3042, 3045, 3087, 3101, 3115, 3166
Zero-point energy: 369.5 kJ/mol
Entropy at 298.15 K (vibrations below 60 cm^-1 counted as 60): 483.3 J/(mol K)
Rotational constants (GHz): 2.485, 0.389, 0.373